Calculated positions (bohr) and forces (hartree/bohr, ±0.00018), distorted molecules. Atoms in the order of the SMILES, hydrogens last

## COC(C#N)(Cc1ccc(C(F)(F)F)cc1)OC

Energy above the relaxed shape: 0.0302 hartree

{"atoms": ["C", "O", "C", "C", "N", "C", "C", "C", "C", "C", "C", "F", "F", "F", "C", "C", "O", "C", "H", "H", "H", "H", "H", "H", "H", "H", "H", "H", "H", "H"],
 "positions": [[-6.536, -2.952, -2.125], [-4.907, -1.386, -3.564], [-2.883, -0.343, -1.99], [-1.327, 1.053, -3.99], [-0.174, 2.173, -5.298], [-1.219, -2.361, -0.751], [1.089, -1.269, 0.411], [3.357, -1.424, -1.017], [5.58, -0.37, 0.086], [5.51, 0.711, 2.436], [7.982, 1.773, 3.582], [8.988, -0.027, 5.161], [7.462, 3.825, 4.948], [9.64, 2.272, 1.804], [3.259, 0.842, 3.832], [1.04, -0.15, 2.723], [-3.753, 1.285, -0.094], [-5.188, 3.347, -0.965], [-5.732, -4.784, -1.758], [-7.166, -1.985, -0.433], [-8.159, -3.252, -3.481], [-2.393, -3.211, 0.715], [-0.817, -3.826, -2.214], [3.465, -2.351, -2.751], [7.343, -0.638, -0.981], [3.198, 1.673, 5.594], [-0.624, -0.017, 3.777], [-3.957, 4.596, -2.06], [-5.867, 4.316, 0.647], [-6.863, 2.804, -2.066]],
 "forces": [[-0.0299, 0.0023, -0.0344], [0.0284, 0.0111, 0.0288], [-0.003, 0.0064, -0.0346], [-0.1012, -0.0887, 0.1217], [0.0899, 0.0852, -0.1038], [-0.0214, -0.0098, -0.0068], [0.0222, -0.0172, -0.0452], [0.0101, 0.0315, 0.0651], [-0.0114, -0.0287, -0.0373], [0.0109, 0.0168, 0.0239], [-0.0403, -0.0364, 0.003], [-0.0008, 0.0211, -0.0097], [0.0127, -0.0004, -0.0002], [0.0112, 0.0077, 0.0024], [-0.0034, -0.0227, -0.0548], [0.0405, 0.0174, 0.0243], [0.0036, -0.0228, -0.0087], [-0.0018, 0.0051, -0.0202], [0.0059, -0.0059, 0.0061], [-0.0018, -0.0025, 0.0038], [0.0133, 0.002, 0.0214], [0.0003, -0.0024, -0.0008], [-0.0003, 0.0125, 0.0119], [-0.0016, -0.0119, -0.0259], [-0.0078, 0.0078, 0.0091], [-0.0002, 0.0159, 0.0338], [-0.0255, -0.0002, 0.0113], [-0.0053, 0.0006, -0.0015], [-0.0023, 0.0093, 0.0181], [0.009, -0.0033, -0.0007]]}

## CS(=O)(=O)CP(=O)(O)O

Energy above the relaxed shape: 0.0671 hartree

{"atoms": ["C", "S", "O", "O", "C", "P", "O", "O", "O", "H", "H", "H", "H", "H", "H", "H"],
 "positions": [[-3.734, -1.611, 0.64], [-1.222, -0.404, 2.315], [-1.166, -1.867, 4.667], [-1.491, 2.416, 2.551], [1.556, -0.854, 0.754], [1.952, 1.23, -1.843], [-0.173, 0.673, -3.945], [4.701, 0.738, -2.933], [2.028, 3.784, -0.819], [-5.413, -1.173, 1.332], [-3.539, -3.577, 0.473], [-3.372, -0.744, -1.489], [3.024, -0.535, 1.954], [1.541, -2.863, 0.028], [4.624, 0.299, -4.742], [0.76, 4.099, 0.436]],
 "forces": [[0.0842, 0.0189, -0.117], [-0.0353, 0.043, 0.0927], [0.0078, 0.0194, -0.0293], [0.0047, -0.0495, -0.0099], [-0.0188, -0.048, -0.0623], [-0.0852, -0.1023, -0.151], [0.0772, 0.0175, 0.0791], [-0.0036, -0.0026, -0.0099], [0.0219, 0.0894, 0.0289], [-0.07, 0.0292, 0.037], [0.0056, -0.0275, 0.0012], [-0.0153, -0.02, 0.0504], [0.039, 0.0032, 0.0447], [0.0054, 0.0212, 0.0089], [-0.0026, 0.0045, 0.0218], [-0.0151, 0.0038, 0.0146]]}

## CC(=O)C[C@H](C[C@@H]1CO1)OC(C)=O

Energy above the relaxed shape: 0.3424 hartree

{"atoms": ["C", "C", "O", "C", "C", "C", "C", "C", "O", "O", "C", "C", "O", "H", "H", "H", "H", "H", "H", "H", "H", "H", "H", "H", "H", "H", "H"],
 "positions": [[-4.952, 2.238, 3.208], [-3.298, 0.316, 2.331], [-3.412, -1.814, 3.827], [-2.115, 0.054, -0.065], [-0.151, -1.679, -0.108], [1.979, -1.213, 1.666], [2.839, 1.247, 1.506], [3.82, 2.752, 4.082], [1.747, 3.244, 3.295], [0.787, -1.519, -2.635], [0.098, -2.44, -4.674], [1.34, -2.022, -7.283], [-1.599, -3.576, -4.335], [-6.447, 2.995, 1.901], [-6.19, 2.19, 4.49], [-3.732, 3.935, 3.48], [-3.242, -0.338, -1.691], [-0.991, 1.902, -0.068], [-0.666, -3.515, -0.214], [1.423, -1.484, 3.35], [3.539, -2.64, 1.315], [4.059, 1.704, -0.213], [5.378, 3.717, 3.999], [4.025, 1.144, 5.952], [3.462, -2.872, -7.113], [0.544, -3.023, -8.949], [1.64, 0.066, -7.337]],
 "forces": [[0.0612, 0.1025, -0.1169], [-0.0699, -0.1711, 0.1079], [0.0221, 0.0952, -0.0661], [0.0027, 0.0954, 0.0054], [0.052, -0.0514, -0.0381], [0.0332, -0.0538, -0.0989], [0.0954, 0.1039, 0.0309], [0.0934, -0.2104, 0.0841], [-0.1795, 0.0463, -0.1018], [0.1813, 0.1418, 0.0577], [0.1159, 0.0648, -0.0689], [0.0733, -0.0002, 0.0331], [-0.2721, -0.2001, -0.0344], [0.0254, -0.0078, -0.0209], [-0.0721, -0.0369, 0.1291], [-0.0094, -0.0037, 0.0024], [-0.0205, 0.0123, -0.0055], [-0.0232, -0.0087, -0.0248], [-0.0284, -0.0621, 0.0249], [-0.0482, -0.0301, 0.1275], [-0.016, 0.0185, 0.0002], [-0.0314, 0.0178, 0.0263], [0.0822, 0.0721, -0.0095], [-0.0085, 0.0454, -0.0467], [-0.0476, 0.0215, -0.0025], [-0.0068, 0.0155, 0.0215], [-0.0044, -0.0168, -0.016]]}

## CC(=O)C[C@H]1C(=O)NC(=O)[C@@H]1CF

Energy above the relaxed shape: 0.1501 hartree

{"atoms": ["C", "C", "O", "C", "C", "C", "O", "N", "C", "O", "C", "C", "F", "H", "H", "H", "H", "H", "H", "H", "H", "H", "H"],
 "positions": [[2.278, -5.28, 1.929], [1.331, -3.215, 0.621], [0.069, -3.487, -1.369], [1.847, -0.928, 1.442], [0.873, 1.508, 0.161], [1.925, 1.478, -2.474], [3.976, 1.016, -3.279], [0.016, 2.131, -4.351], [-2.642, 1.864, -2.945], [-4.409, 2.493, -4.329], [-2.16, 1.469, -0.089], [-3.353, 3.727, 1.285], [-2.999, 3.099, 4.046], [1.626, -7.138, 1.002], [1.857, -5.637, 3.793], [4.147, -5.532, 1.531], [3.747, -0.438, 1.95], [0.758, -0.667, 3.566], [1.595, 3.17, 0.838], [0.215, 1.959, -6.106], [-3.088, -0.317, 0.133], [-5.396, 3.63, 0.795], [-2.64, 5.64, 0.992]],
 "forces": [[-0.02, -0.1151, -0.0229], [-0.0763, -0.0732, -0.1193], [0.0122, 0.0013, 0.0241], [-0.0083, 0.1935, 0.1316], [-0.0455, -0.0798, -0.0465], [-0.0491, 0.0092, -0.0915], [0.0378, -0.007, 0.0229], [-0.0529, -0.012, 0.1889], [0.046, 0.0579, -0.1057], [0.0155, -0.0293, 0.0587], [0.0329, 0.0477, -0.0379], [-0.0212, -0.0426, 0.0364], [-0.0094, 0.0173, -0.0498], [-0.0025, 0.0298, 0.0078], [-0.0051, 0.01, 0.047], [0.0606, 0.0051, 0.0012], [0.0165, -0.0137, 0.0039], [0.0304, -0.0147, -0.0482], [0.0114, 0.0386, 0.0365], [0.0084, -0.0111, -0.0731], [-0.0001, -0.0095, 0.0226], [0.0115, 0.0072, 0.0147], [0.0071, -0.0095, -0.0014]]}

## N#Cc1ccc(N2C[C@H]2Cl)cc1

Energy above the relaxed shape: 0.0515 hartree

{"atoms": ["N", "C", "C", "C", "C", "C", "N", "C", "C", "Cl", "C", "C", "H", "H", "H", "H", "H", "H", "H"],
 "positions": [[7.34, -1.921, 5.543], [5.528, -1.443, 4.235], [3.145, -1.083, 2.847], [2.43, 1.466, 2.771], [0.26, 1.92, 1.418], [-0.959, 0.135, 0.104], [-3.238, 0.719, -1.304], [-3.458, -0.342, -3.989], [-3.128, 2.419, -3.224], [-5.652, 4.586, -3.314], [-0.051, -2.338, 0.23], [2.076, -2.816, 1.501], [3.405, 2.981, 3.855], [-0.438, 3.836, 1.264], [-5.387, -0.967, -4.345], [-1.989, -1.308, -4.721], [-1.498, 3.264, -3.724], [-1.02, -3.849, -0.687], [2.894, -4.868, 1.705]],
 "forces": [[-0.0727, 0.0232, -0.0561], [0.0555, -0.0362, 0.0509], [0.0998, 0.0976, 0.0677], [-0.0091, -0.001, 0.0116], [0.0109, 0.0642, 0.0103], [-0.0352, -0.0387, -0.0308], [0.025, -0.0534, 0.0261], [-0.0646, 0.0595, 0.0542], [-0.0527, -0.017, -0.0242], [-0.0008, 0.0016, -0.005], [-0.041, 0.0088, -0.0309], [0.0082, -0.1329, -0.0087], [-0.0081, -0.0176, -0.012], [-0.0007, 0.0023, 0.0025], [0.0085, 0.0008, -0.0019], [0.049, -0.0275, -0.0221], [0.0545, 0.0292, -0.0135], [-0.0062, -0.0052, -0.008], [-0.0202, 0.0423, -0.0102]]}

## C#CC[C@H](CN)Cc1ccncc1

Energy above the relaxed shape: 0.0255 hartree

{"atoms": ["C", "C", "C", "C", "C", "N", "C", "C", "C", "C", "N", "C", "C", "H", "H", "H", "H", "H", "H", "H", "H", "H", "H", "H", "H", "H", "H"],
 "positions": [[4.057, -6.409, -0.885], [3.843, -4.324, -1.778], [3.544, -1.78, -2.816], [1.718, -0.141, -1.271], [2.785, 0.409, 1.347], [5.111, 1.889, 1.143], [-0.903, -1.364, -1.116], [-2.873, 0.364, -0.027], [-3.761, 2.44, -1.382], [-5.548, 4.023, -0.297], [-6.504, 3.692, 2.017], [-5.653, 1.698, 3.307], [-3.797, -0.183, 2.518], [4.267, -8.251, -0.118], [2.867, -1.926, -4.759], [5.383, -0.853, -2.855], [1.535, 1.658, -2.276], [1.33, 1.331, 2.493], [3.241, -1.385, 2.258], [4.698, 3.709, 0.728], [6.039, 1.908, 2.811], [-1.479, -1.931, -3.015], [-0.777, -3.087, 0.012], [-3.082, 2.82, -3.274], [-6.257, 5.639, -1.334], [-6.44, 1.437, 5.178], [-3.268, -1.573, 3.528]],
 "forces": [[0.0001, -0.0011, 0.0006], [-0.0002, 0.0011, -0.0005], [0.0006, 0.0001, -0.0001], [0.0006, -0.0008, -0.0001], [-0.0002, 0.0006, 0.0], [-0.0001, -0.0003, -0.0001], [0.0007, 0.0012, -0.0038], [-0.0012, -0.0269, 0.0413], [-0.0024, -0.0025, 0.0081], [0.0003, 0.0006, -0.0014], [0.0068, -0.0086, -0.0001], [0.0243, -0.0379, 0.0085], [-0.0652, 0.1711, -0.1244], [0.0, 0.0002, -0.0002], [0.0, 0.0, 0.0001], [-0.0002, -0.0001, 0.0], [-0.0001, 0.0004, -0.0002], [0.0003, -0.0001, -0.0001], [0.0002, -0.0001, 0.0001], [-0.0001, 0.0, 0.0001], [0.0, 0.0001, 0.0001], [0.0006, -0.0005, -0.0007], [0.0, 0.0002, -0.0005], [0.0006, -0.0011, 0.0007], [0.0, -0.0001, 0.0002], [-0.0031, 0.0034, 0.001], [0.0377, -0.0987, 0.0714]]}

## Cc1ccc(C(=O)CCC(=O)F)cc1

Energy above the relaxed shape: 0.4134 hartree

{"atoms": ["C", "C", "C", "C", "C", "C", "O", "C", "C", "C", "O", "F", "C", "C", "H", "H", "H", "H", "H", "H", "H", "H", "H", "H", "H"],
 "positions": [[1.687, -0.782, 8.068], [0.965, -0.612, 5.479], [-1.039, -1.672, 4.359], [-2.116, -1.357, 1.727], [-0.876, -0.194, 0.236], [-1.447, 0.253, -2.167], [-3.084, -0.873, -2.928], [-0.182, 1.692, -4.142], [-0.929, 1.639, -6.768], [-0.717, -0.728, -7.755], [0.351, -2.663, -7.332], [-2.344, -1.253, -9.897], [1.553, 1.509, 1.354], [2.329, 1.103, 3.758], [0.198, -1.024, 9.156], [3.31, 0.823, 9.009], [3.245, -2.701, 8.378], [-2.018, -3.151, 5.71], [-3.683, -2.393, 1.291], [2.122, 1.186, -3.865], [-0.003, 3.426, -3.436], [-0.581, 2.779, -7.639], [-3.385, 2.373, -6.689], [2.346, 2.652, -0.283], [4.031, 2.211, 4.188]],
 "forces": [[0.1758, -0.0204, 0.0213], [0.0259, 0.057, -0.0742], [-0.0673, -0.0595, 0.0217], [-0.0486, -0.115, 0.2149], [0.2394, 0.1933, 0.0075], [0.0724, 0.0578, -0.0751], [-0.1897, -0.1177, -0.0827], [0.1346, -0.02, 0.0302], [-0.2374, -0.3079, 0.3296], [-0.0287, -0.1522, -0.0897], [0.019, 0.0345, 0.0322], [0.0043, 0.0387, 0.0132], [-0.0556, -0.0485, -0.0562], [0.0116, 0.0171, -0.014], [-0.0651, -0.0114, 0.0618], [-0.0597, -0.0392, -0.0361], [-0.051, 0.0493, -0.0086], [0.0096, 0.0314, -0.0326], [-0.0413, -0.0242, -0.01], [-0.0553, 0.004, -0.0148], [0.0013, 0.0857, 0.0191], [0.15, 0.4037, -0.308], [0.0634, -0.0364, -0.0044], [0.0003, -0.0112, 0.0395], [-0.0079, -0.0089, 0.0153]]}

## C=C[C@H](N=C=O)[N+](=O)[O-]

Energy above the relaxed shape: 0.0362 hartree

{"atoms": ["C", "C", "C", "N", "C", "O", "N", "O", "O", "H", "H", "H", "H"],
 "positions": [[2.69, 2.509, 0.111], [2.283, 0.038, 0.263], [0.025, -1.256, -0.871], [-1.701, 0.356, -2.101], [-3.47, 1.563, -1.267], [-5.199, 2.827, -0.798], [-1.251, -2.708, 1.302], [-0.13, -4.588, 2.009], [-2.964, -1.961, 2.079], [1.401, 3.747, -0.874], [4.35, 3.337, 0.959], [3.585, -1.214, 1.222], [0.611, -2.755, -2.147]],
 "forces": [[0.0004, 0.0008, 0.0004], [-0.0001, -0.0008, -0.0007], [0.0128, -0.0034, -0.0077], [-0.0018, -0.0004, 0.0022], [0.002, -0.0001, -0.0021], [-0.0021, 0.0012, 0.001], [0.2361, -0.0961, -0.1118], [0.0224, -0.0217, 0.0001], [-0.2699, 0.1194, 0.1197], [-0.0002, 0.0003, -0.0002], [-0.0001, 0.0, 0.0], [-0.0003, 0.0, -0.0003], [0.0008, 0.0009, -0.0007]]}